# Reaction energies, computed (isolated molecules, 298.15 K, ±0.6 kcal/mol)

| reaction | type | reaction enthalpy (kcal/mol) |
| --- | --- | --- |
| CCC1(C)CCN1 + C -> CC + CC1(C)CCN1 | exchange of groups with methane | 2.4 |
| COCCNC(C)=O + ClCl -> COC(Cl)CNC(C)=O + Cl | chlorination of a saturated carbon | -34.5 |
| Fc1cc(Br)ccn1 + O[N+](=O)[O-] -> O=[N+]([O-])c1cc(Br)cc(F)n1 + O | nitration of the aromatic ring with nitric acid | -25.7 |
| COC(=O)c1ccc2cc[nH]c2c1 + O[N+](=O)[O-] -> COC(=O)c1ccc2cc([N+](=O)[O-])[nH]c2c1 + O | nitration of the aromatic ring with nitric acid | -28.9 |
| Clc1cc2ccccc2o1 + ClCl -> Clc1ccc2cc(Cl)oc2c1 + Cl | chlorination of the aromatic ring | -28.6 |
| N#CN1CC(O)CC1=O -> N#CN1CC(=O)CC1=O + [H][H] | loss of hydrogen from the alcohol | 17.0 |